# Acidities (computed, gas phase, 298.15 K, ±0.4 kcal/mol)

## CC(=O)NC=[N+]=[N-]

ion formed: atom; deprotonation enthalpy (kcal/mol)
CC(=O)[N-]C=[N+]=[N-]: N; 344.1
[CH2-]C(=O)NC=[N+]=[N-]: C; 368.3

## C#CCN1CC1

[C-]#CCN1CC1: C; 373.7